## Conformers, calculated (isolated molecules, atoms numbered as in the SMILES, hydrogens last, ±0.1 kcal/mol)

### CC(=O)O[C@@H](C[S@](C)=O)[S@@](C)=O

conformer: shape | ΔE (kcal/mol)
- 1: C1-C2-O4-C5 177°; C2-O4-C5-C6 164°; O4-C5-C6-S7 -111°; C5-C6-S7-C8 64°; O4-C5-S10-C11 148° | 0.00
- 2: C1-C2-O4-C5 180°; C2-O4-C5-C6 168°; O4-C5-C6-S7 -162°; C5-C6-S7-C8 174°; O4-C5-S10-C11 138° | 0.59
- 3: C1-C2-O4-C5 -166°; C2-O4-C5-C6 110°; O4-C5-C6-S7 -72°; C5-C6-S7-C8 178°; O4-C5-S10-C11 72° | 0.64
- 4: C1-C2-O4-C5 -177°; C2-O4-C5-C6 104°; O4-C5-C6-S7 -64°; C5-C6-S7-C8 -72°; O4-C5-S10-C11 67° | 2.24

### CC(=O)O[C@@H](C[S@](C)=O)[S@](C)=O

- 1: C1-C2-O4-C5 -168°; C2-O4-C5-C6 105°; O4-C5-C6-S7 -71°; C5-C6-S7-C8 -179°; O4-C5-S10-C11 -58° | 0.00
- 2: C1-C2-O4-C5 -167°; C2-O4-C5-C6 122°; O4-C5-C6-S7 -73°; C5-C6-S7-C8 172°; O4-C5-S10-C11 48° | 0.38
- 3: C1-C2-O4-C5 -177°; C2-O4-C5-C6 139°; O4-C5-C6-S7 -173°; C5-C6-S7-C8 174°; O4-C5-S10-C11 47° | 1.02
- 4: C1-C2-O4-C5 -178°; C2-O4-C5-C6 77°; O4-C5-C6-S7 12°; C5-C6-S7-C8 -173°; O4-C5-S10-C11 -55° | 1.39
- 5: C1-C2-O4-C5 -178°; C2-O4-C5-C6 139°; O4-C5-C6-S7 -79°; C5-C6-S7-C8 -80°; O4-C5-S10-C11 -65° | 1.65

### CC(=O)O[C@@H](C[S@@](C)=O)c1ccc(F)cc1

- 1: C1-C2-O4-C5 179°; C2-O4-C5-C6 160°; O4-C5-C6-S7 -65°; C5-C6-S7-C8 -170°; O4-C5-C10-C11 -53° | 0.00
- 2: C1-C2-O4-C5 -171°; C2-O4-C5-C6 70°; O4-C5-C6-S7 46°; C5-C6-S7-C8 170°; O4-C5-C10-C11 154° | 0.32
- 3: C1-C2-O4-C5 177°; C2-O4-C5-C6 159°; O4-C5-C6-S7 -166°; C5-C6-S7-C8 -87°; O4-C5-C10-C11 131° | 1.06
- 4: C1-C2-O4-C5 177°; C2-O4-C5-C6 82°; O4-C5-C6-S7 -170°; C5-C6-S7-C8 -89°; O4-C5-C10-C11 -48° | 1.32
- 5: C1-C2-O4-C5 -179°; C2-O4-C5-C6 81°; O4-C5-C6-S7 -164°; C5-C6-S7-C8 82°; O4-C5-C10-C11 -50° | 1.91

### CC(=O)O[C@@H](CS)c1ccco1

- 1: C1-C2-O4-C5 178°; C2-O4-C5-C6 156°; O4-C5-C6-S7 -175°; C5-C6-S7-H19 -68°; O4-C5-C8-C9 100° | 0.00
- 2: C1-C2-O4-C5 180°; C2-O4-C5-C6 83°; O4-C5-C6-S7 -177°; C5-C6-S7-H19 72°; O4-C5-C8-C9 107° | 0.81
- 3: C1-C2-O4-C5 176°; C2-O4-C5-C6 155°; O4-C5-C6-S7 -178°; C5-C6-S7-H19 68°; O4-C5-C8-C9 100° | 0.88
- 4: C1-C2-O4-C5 -180°; C2-O4-C5-C6 150°; O4-C5-C6-S7 -64°; C5-C6-S7-H19 -73°; O4-C5-C8-C9 101° | 1.04
- 5: C1-C2-O4-C5 -178°; C2-O4-C5-C6 75°; O4-C5-C6-S7 53°; C5-C6-S7-H19 58°; O4-C5-C8-C9 -9° | 1.26

### CC(=O)O[C@@H](CS)c1cccs1

- 1: C1-C2-O4-C5 179°; C2-O4-C5-C6 82°; O4-C5-C6-S7 -176°; C5-C6-S7-H19 -65°; O4-C5-C8-C9 124° | 0.00
- 2: C1-C2-O4-C5 -180°; C2-O4-C5-C6 82°; O4-C5-C6-S7 -175°; C5-C6-S7-H19 -66°; O4-C5-C8-C9 -55° | 0.95
- 3: C1-C2-O4-C5 180°; C2-O4-C5-C6 146°; O4-C5-C6-S7 -63°; C5-C6-S7-H19 -71°; O4-C5-C8-C9 116° | 0.98
- 4: C1-C2-O4-C5 179°; C2-O4-C5-C6 82°; O4-C5-C6-S7 -173°; C5-C6-S7-H19 74°; O4-C5-C8-C9 127° | 1.08
- 5: C1-C2-O4-C5 -176°; C2-O4-C5-C6 110°; O4-C5-C6-S7 -58°; C5-C6-S7-H19 -60°; O4-C5-C8-C9 122° | 1.09

### CC(=O)OC(C[N+](=O)[O-])OC(C)=O

- 1: C1-C2-O4-C5 -171°; C2-O4-C5-C6 -88°; O4-C5-C6-N7 -178°; C5-C6-N7-O8 -33°; O4-C5-O10-C11 -82° | 0.00
- 2: C1-C2-O4-C5 -180°; C2-O4-C5-C6 -78°; O4-C5-C6-N7 -54°; C5-C6-N7-O8 -96°; O4-C5-O10-C11 -79° | 0.83
- 3: C1-C2-O4-C5 -178°; C2-O4-C5-C6 75°; O4-C5-C6-N7 57°; C5-C6-N7-O8 -89°; O4-C5-O10-C11 165° | 1.04
- 4: C1-C2-O4-C5 -179°; C2-O4-C5-C6 -168°; O4-C5-C6-N7 175°; C5-C6-N7-O8 95°; O4-C5-O10-C11 -136° | 1.37
- 5: C1-C2-O4-C5 176°; C2-O4-C5-C6 -152°; O4-C5-C6-N7 77°; C5-C6-N7-O8 6°; O4-C5-O10-C11 64° | 2.31